Distorted molecules, calculated positions (Å) and forces (eV/Å, ±0.009). Atoms in the order of the SMILES, hydrogens last

# C[S@](=O)c1nccc(CO)n1

Energy above the relaxed shape: 1.071 eV

atom  x (Å)   y (Å)   z (Å)   Fx (eV/Å)  Fy (eV/Å)  Fz (eV/Å)
C1    -0.551  -3.107  -0.295  0.659      -2.593     -1.824
S2    -0.465  -2.212  1.159   -2.085     0.294      2.893
O3    -1.893  -1.874  1.554   1.673      -0.442     -0.500
C4    0.255   -0.721  0.508   3.187      -4.669     -1.194
N5    1.497   -0.966  0.016   0.936      2.102      -0.603
C6    2.085   0.172   -0.484  -2.166     -1.771     1.808
C7    1.395   1.377   -0.429  1.831      2.402      -2.087
C8    0.089   1.461   -0.036  1.149      -3.185     1.786
C9    -0.677  2.684   0.062   -0.640     1.618      -2.126
O10   -1.903  2.483   0.625   -1.105     2.318      -0.084
N11   -0.449  0.281   0.504   -2.664     6.385      -0.707
H12   -1.207  -2.672  -1.001  -0.679     0.928      -0.708
H13   0.441   -3.262  -0.765  -0.441     0.271      0.465
H14   -0.986  -4.124  -0.133  0.449      0.837      0.480
H15   3.090   0.109   -0.810  0.700      -0.145     -0.414
H16   1.943   2.296   -0.861  -1.055     -1.416     0.859
H17   -0.145  3.492   0.587   0.156      -0.372     -0.105
H18   -0.814  3.052   -1.027  0.194      -0.288     1.409
H19   -1.992  1.608   0.908   -0.100     -2.275     0.654

# CSC[SiH2]CCO

Energy above the relaxed shape: 4.851 eV

atom  x (Å)   y (Å)   z (Å)   Fx (eV/Å)  Fy (eV/Å)  Fz (eV/Å)
C1    0.226   -3.261  -0.481  7.238      5.179      3.415
S2    -0.445  -1.558  -0.125  -0.541     -0.783     -0.772
C3    0.848   -0.591  0.632   -4.858     -3.945     5.694
Si4   0.070   0.968   1.119   5.138      -0.640     8.878
C5    -0.925  1.869   0.152   -6.119     4.344      -4.097
C6    -0.298  2.387   -1.133  0.115      -6.705     -0.169
O7    0.378   1.073   -1.766  0.516      2.555      0.314
H8    1.044   -2.923  -1.250  -1.139     -1.447     1.542
H9    -0.456  -3.756  -0.938  -4.510     -3.471     -2.577
H10   0.689   -3.693  0.521   -1.085     0.631      -2.365
H11   0.879   -1.202  1.825   0.666      2.084      -3.341
H12   1.740   -0.441  0.258   4.404      0.142      -2.348
H13   -0.550  0.719   2.733   0.459      0.300      -2.646
H14   1.537   1.800   1.707   -2.229     -0.934     -1.217
H15   -1.867  1.238   -0.125  1.649      0.684      0.166
H16   -1.483  2.786   0.528   0.931      -1.095     0.580
H17   0.440   3.095   -1.088  1.793      1.516      0.372
H18   -1.002  2.523   -1.861  -1.793     1.228      -1.570
H19   -0.010  0.234   -1.488  -0.638     0.358      0.140

# N/C=C\C=C/C(N)=O

Energy above the relaxed shape: 3.269 eV

atom  x (Å)   y (Å)   z (Å)   Fx (eV/Å)  Fy (eV/Å)  Fz (eV/Å)
N1    1.236   0.181   -3.030  -0.828     -4.483     2.955
C2    0.815   0.984   -2.052  -2.266     1.466      3.663
C3    0.206   0.687   -0.682  2.866      12.421     -10.594
C4    0.231   -0.448  -0.272  -1.986     -14.440    8.290
C5    -0.278  -0.899  1.027   0.327      1.673      -2.190
C6    -0.893  -0.014  2.035   2.227      4.680      -4.906
N7    -1.265  -0.598  3.146   -0.130     1.017      1.189
O8    -0.899  1.294   1.743   -0.609     -5.004     2.407
H9    1.514   -0.762  -2.628  -0.778     1.322      -0.929
H10   1.916   0.428   -3.645  1.986      1.543      -2.047
H11   0.769   2.038   -2.292  0.106      0.030      -0.233
H12   -0.151  1.627   -0.331  -0.220     -0.219     1.042
H13   0.474   -1.427  -0.787  0.290      1.723      -0.226
H14   -0.306  -1.956  1.112   -0.017     -0.800     0.577
H15   -1.741  -0.051  3.790   -0.823     1.157      1.241
H16   -1.492  -1.534  3.182   -0.145     -2.087     -0.240

# CSC(=O)CO

Energy above the relaxed shape: 0.763 eV

atom  x (Å)   y (Å)   z (Å)   Fx (eV/Å)  Fy (eV/Å)  Fz (eV/Å)
C1    -1.276  1.749   0.846   0.041      -0.010     0.032
S2    -1.106  0.707   -0.610  0.034      -0.065     -0.048
C3    0.245   -0.280  -0.071  0.249      -0.222     -0.014
O4    0.785   -0.149  1.004   0.241      -0.156     0.125
C5    0.706   -1.333  -1.059  -1.428     0.218      -1.901
O6    1.767   -2.113  -0.730  2.115      1.619      6.134
H7    -0.361  2.310   1.011   -0.012     -0.002     -0.003
H8    -1.494  1.139   1.716   -0.005     0.004      0.004
H9    -2.101  2.426   0.644   0.004      -0.009     -0.010
H10   0.967   -0.836  -1.997  -0.430     0.328      -0.111
H11   -0.133  -2.005  -1.260  -0.411     0.311      -0.097
H12   1.967   -1.686  0.328   -0.396     -2.015     -4.112